Conformers (computed, gas phase, atoms numbered as in the SMILES, hydrogens last, ±0.4 kJ/mol)

CC(=O)[C@]1(/C=N/c2ccncc2)C[C@@H]2CCC[C@H]3O[C@@]23C1

conformer,shape,relative energy (kJ/mol)
1,C1-C2-C4-C5 44°; C2-C4-C5-N6 -107°; C5-N6-C7-C8 -130°,0.0
2,C1-C2-C4-C5 -75°; C2-C4-C5-N6 94°; C5-N6-C7-C8 -52°,4.1
3,C1-C2-C4-C5 -78°; C2-C4-C5-N6 104°; C5-N6-C7-C8 -133°,4.2
4,C1-C2-C4-C5 70°; C2-C4-C5-N6 -105°; C5-N6-C7-C8 51°,4.5

N[C@H](c1cncc2[nH]nnc12)N1CC[C@@H](O)C1

conformer,shape,relative energy (kJ/mol)
1,H18-N1-C2-C3 59°; N1-C2-C3-C4 141°; N1-C2-N12-C13 62°; C14-C15-O16-H29 66°; hydrogen bond N1-H···N10 2.26 Å,0.0
2,H18-N1-C2-C3 -67°; N1-C2-C3-C4 -93°; N1-C2-N12-C13 -55°; C14-C15-O16-H29 63°,1.7
3,H18-N1-C2-C3 -44°; N1-C2-C3-C4 -146°; N1-C2-N12-C13 -66°; C14-C15-O16-H29 68°; hydrogen bond N1-H···N10 2.09 Å; hydrogen bond O16-H···N1 1.96 Å,1.9
4,H18-N1-C2-C3 -164°; N1-C2-C3-C4 -146°; N1-C2-N12-C13 54°; C14-C15-O16-H29 67°; hydrogen bond N1-H···N10 2.12 Å,4.6
5,H18-N1-C2-C3 175°; N1-C2-C3-C4 139°; N1-C2-N12-C13 71°; C14-C15-O16-H29 -71°; hydrogen bond N1-H···N10 2.26 Å,4.9